Isomers (calculated, gas phase, 298.15 K)

C14H17NO2Si (±1.2 kJ/mol):

isomer	enthalpy above the lowest of these (kJ/mol)
C[Si](C)(C)[C@@H](O)/C=C/C(=O)c1ccc(C#N)cc1	0
C[Si](C)(C)[C@@H](O)/C=C\C(=O)c1ccc(C#N)cc1	4

C12H15F3 (±3 kJ/mol):

isomer	enthalpy above the lowest of these (kJ/mol)
CC(C)(CCc1ccccc1)C(F)(F)F	0
CCC(C)(C)c1ccc(C(F)(F)F)cc1	10

C7H12N2OS (±0.9 kJ/mol):

isomer	enthalpy above the lowest of these (kJ/mol)
NC(=O)[C@@H]1CS[C@H]2CNC[C@H]21	0
NC(=O)[C@@H]1CS[C@@H]2CNC[C@@H]21	3
NC(=O)[C@@H]1CS[C@H]2CNC[C@@H]21	39
NC(=O)[C@@H]1CS[C@@H]2CNC[C@H]21	40